## Geometry (computed, isolated molecules, Å, at the energy minimum)

### Cc1cncnc1C(=O)O, C6H6N2O2

Rotational constants (GHz): 2.268, 1.279, 0.822

16
Cc1cncnc1C(=O)O
O 0.1297 0.1562 -2.9922
C -1.1515 2.0011 0.2178
C -0.3924 0.4619 1.6816
H -0.3430 0.9630 -2.7182
H 0.8444 -1.7716 2.0502
C 0.8467 -1.6080 0.9740
H 0.3711 -2.4525 0.4817
C -0.0609 0.1869 -0.6216
H 1.8743 -1.5815 0.6191
H -0.2898 0.1402 2.7114
N -0.6984 1.3424 -0.8423
C 0.1368 -0.3282 0.6584
C 0.4201 -0.5051 -1.8728
N -1.0311 1.6129 1.4849
O 1.0082 -1.5522 -1.8654
H -1.6639 2.9348 0.0334

### Cc1cncnc1P(C)C, C7H11N2P

Rotational constants (GHz): 1.883, 0.945, 0.692

21
Cc1cncnc1P(C)C
H -1.8777 0.8343 1.5178
C 0.3704 -0.1287 -0.3817
H 3.0409 -1.9562 -0.6598
N 1.1248 -1.2156 -0.5961
H -2.6510 -2.3365 -0.8883
H -0.2314 2.3999 1.1759
C -1.5901 -2.0863 -0.8743
H -1.1581 -2.3492 -1.8370
H -1.0820 -2.6559 -0.0988
H 2.8626 2.0447 0.2374
C 0.1604 2.3596 0.1593
H -3.0467 -0.4376 1.1859
N 3.1049 0.0452 -0.1907
C 0.9548 1.1088 -0.0699
C 2.4444 -1.0703 -0.4867
C -1.9884 -0.1813 1.1437
C 2.3414 1.1212 0.0092
P -1.4475 -0.2844 -0.6139
H -1.4301 -0.8661 1.7815
H 0.7850 3.2386 0.0105
H -0.6866 2.4158 -0.5242

### Cc1cncnn1, C4H5N3

Rotational constants (GHz): 6.023, 2.774, 1.922

12
Cc1cncnn1
H 1.0528 0.1074 -2.2319
H 0.4244 -1.5313 -1.9938
N -1.0375 -0.8704 -0.1065
C 0.1059 -0.2380 -0.3454
H 1.4445 1.3437 0.2919
H -1.9869 0.8122 2.4972
C 0.9229 -0.6973 -1.5093
C -1.3516 0.5272 1.6714
N -0.2138 1.2184 1.5037
H 1.9127 -1.0150 -1.1845
C 0.5139 0.8213 0.4791
N -1.7874 -0.4780 0.9281